Conformers, calculated (isolated molecules, atoms numbered as in the SMILES, hydrogens last, machine-learned potential, ±0.1 kcal/mol)

C[Si](C)(C)[C@H]1C[C@H]2[C@H](CCN2C(=O)O)CN1

conformer	shape	ΔE (kcal/mol)
1	C1-Si2-C5-C6 -52°; C10-N11-C12-O13 -164°; N11-C12-O14-H35 179°; Si2 on C5 equatorial; N11 on C7 axial; C9 on C8 equatorial	0.00
2	C1-Si2-C5-C6 -172°; C10-N11-C12-O13 15°; N11-C12-O14-H35 -179°; Si2 on C5 equatorial; N11 on C7 axial; C9 on C8 equatorial	0.78
3	C1-Si2-C5-C6 -72°; C10-N11-C12-O13 16°; N11-C12-O14-H35 -179°; Si2 on C5 equatorial; N11 on C7 axial; C9 on C8 equatorial	1.53
4	C1-Si2-C5-C6 -178°; C10-N11-C12-O13 -172°; N11-C12-O14-H35 179°	3.48
5	C1-Si2-C5-C6 69°; C10-N11-C12-O13 -168°; N11-C12-O14-H35 179°	3.59

C[Si](C)(C)[C@H]1C[C@@H]2[C@H](CCN2C(=O)O)CN1

conformer	shape	ΔE (kcal/mol)
1	C1-Si2-C5-C6 -173°; C10-N11-C12-O13 165°; N11-C12-O14-H35 -179°; Si2 on C5 equatorial; N11 on C7 equatorial; C9 on C8 equatorial	0.00
2	C1-Si2-C5-C6 -54°; C10-N11-C12-O13 -14°; N11-C12-O14-H35 179°; Si2 on C5 equatorial; N11 on C7 equatorial; C9 on C8 equatorial	0.41

C[Si](C)(C)[C@H]1C[C@@H]2[C@@H](CCN2C(=O)O)CN1

conformer	shape	ΔE (kcal/mol)
1	C1-Si2-C5-C6 67°; C10-N11-C12-O13 1°; N11-C12-O14-H35 -179°; Si2 on C5 equatorial; N11 on C7 equatorial; C9 on C8 axial	0.00
2	C1-Si2-C5-C6 -70°; C10-N11-C12-O13 0°; N11-C12-O14-H35 -179°; Si2 on C5 equatorial; N11 on C7 equatorial; C9 on C8 axial	0.78
3	C1-Si2-C5-C6 50°; C10-N11-C12-O13 171°; N11-C12-O14-H35 -179°	4.03
4	C1-Si2-C5-C6 170°; C10-N11-C12-O13 -7°; N11-C12-O14-H35 180°	4.38
5	C1-Si2-C5-C6 176°; C10-N11-C12-O13 172°; N11-C12-O14-H35 -179°	4.69

CC(=O)OCC(=O)C[C@H](O)Oc1ccccc1

conformer	shape	ΔE (kcal/mol)
1	C1-C2-O4-C5 174°; C2-O4-C5-C6 -72°; O4-C5-C6-O7 -5°; C5-C6-C8-C9 121°; C6-C8-C9-O10 64°; hydrogen bond O10-H···O7 1.99 Å	0.00
2	C1-C2-O4-C5 175°; C2-O4-C5-C6 -72°; O4-C5-C6-O7 -5°; C5-C6-C8-C9 124°; C6-C8-C9-O10 64°; hydrogen bond O10-H···O7 1.98 Å	0.04
3	C1-C2-O4-C5 -173°; C2-O4-C5-C6 78°; O4-C5-C6-O7 -3°; C5-C6-C8-C9 119°; C6-C8-C9-O10 66°; hydrogen bond O10-H···O7 2.03 Å	0.80
4	C1-C2-O4-C5 -179°; C2-O4-C5-C6 179°; O4-C5-C6-O7 -3°; C5-C6-C8-C9 121°; C6-C8-C9-O10 64°; hydrogen bond O10-H···O7 1.98 Å	2.31